# Calculated proton affinities (isolated molecules, 298.15 K, machine-learned potential, ±2 kJ/mol)

## COc1ccc(N(C)C)nn1

{"ion_formed": "COc1ccc(N(C)C)[nH+]n1", "atom": "N", "proton_affinity_kj_per_mol": 988.6}
{"ion_formed": "COc1ccc(N(C)C)n[nH+]1", "atom": "N", "proton_affinity_kj_per_mol": 968.6}
{"ion_formed": "COc1ccc([NH+](C)C)nn1", "atom": "N", "proton_affinity_kj_per_mol": 927.4}
{"ion_formed": "C[OH+]c1ccc(N(C)C)nn1", "atom": "O", "proton_affinity_kj_per_mol": 794.7}

## NC(=O)C1CCC(c2ccccc2)C1

{"ion_formed": "NC(=[OH+])C1CCC(c2ccccc2)C1", "atom": "O", "proton_affinity_kj_per_mol": 900.7}

## COC(=O)C=CC=CN

{"ion_formed": "COC(=[OH+])C=CC=CN", "atom": "O", "proton_affinity_kj_per_mol": 919.6}
{"ion_formed": "COC(=O)C=CC=C[NH3+]", "atom": "N", "proton_affinity_kj_per_mol": 902.6}